# Heats of reaction, calculated (gas phase, 298.15 K, ±0.8 kcal/mol)

{"reaction": "OCc1ccc2ccccc2n1 = O=Cc1ccc2ccccc2n1 + [H][H] (hydrogen)", "type": "loss of hydrogen from the alcohol", "reaction_enthalpy_kcal_per_mol": 18.1}
{"reaction": "OCc1ccc2ccccc2n1 + ClCl (chlorine) = OCc1nc2ccccc2cc1Cl + Cl (hydrogen chloride)", "type": "chlorination of the aromatic ring", "reaction_enthalpy_kcal_per_mol": -28.6}
{"reaction": "OCc1ccc2ccccc2n1 + O[N+](=O)[O-] (nitric acid) = O=[N+]([O-])c1cc(CO)nc2ccccc12 + O (water)", "type": "nitration of the aromatic ring with nitric acid", "reaction_enthalpy_kcal_per_mol": -24.5}
{"reaction": "OCc1ccc2ccccc2n1 + ClCl (chlorine) = OCc1ccc2cccc(Cl)c2n1 + Cl (hydrogen chloride)", "type": "chlorination of the aromatic ring", "reaction_enthalpy_kcal_per_mol": -27.6}
{"reaction": "C=C(COC=C[Si](C)(C)C)CC(C)=O + [H][H] (hydrogen) = C=C(COC=C[Si](C)(C)C)CC(C)O", "type": "hydrogenation of the C=O bond", "reaction_enthalpy_kcal_per_mol": -13.9}
{"reaction": "C=C(COC=C[Si](C)(C)C)CC(C)=O + C (methane) = C=C(C)CC(C)=O + COC=C[Si](C)(C)C", "type": "exchange of groups with methane", "reaction_enthalpy_kcal_per_mol": 5.8}
{"reaction": "C=C(COC=C[Si](C)(C)C)CC(C)=O + [H][H] (hydrogen) = C=C(COCC[Si](C)(C)C)CC(C)=O", "type": "hydrogenation of the C=C bond", "reaction_enthalpy_kcal_per_mol": -24.4}
{"reaction": "C=C(COC=C[Si](C)(C)C)CC(C)=O + ClCl (chlorine) = C=C(CC(C)=O)C(Cl)OC=C[Si](C)(C)C + Cl (hydrogen chloride)", "type": "chlorination of a saturated carbon", "reaction_enthalpy_kcal_per_mol": -30.8}
{"reaction": "CC(=O)Nc1cc2ccc(OC(C)=O)cc2o1 + ClCl (chlorine) = CC(=O)Oc1ccc2cc(NC(=O)CCl)oc2c1 + Cl (hydrogen chloride)", "type": "chlorination of a saturated carbon", "reaction_enthalpy_kcal_per_mol": -26.4}
{"reaction": "CC(=O)Nc1cc2ccc(OC(C)=O)cc2o1 + ClCl (chlorine) = CC(=O)Nc1oc2cc(OC(C)=O)ccc2c1Cl + Cl (hydrogen chloride)", "type": "chlorination of the aromatic ring", "reaction_enthalpy_kcal_per_mol": -23.5}
{"reaction": "CC(=O)Nc1cc2ccc(OC(C)=O)cc2o1 + ClCl (chlorine) = CC(=O)Nc1cc2c(Cl)cc(OC(C)=O)cc2o1 + Cl (hydrogen chloride)", "type": "chlorination of the aromatic ring", "reaction_enthalpy_kcal_per_mol": -28.9}
{"reaction": "CC(=O)Nc1cc2ccc(OC(C)=O)cc2o1 + O[N+](=O)[O-] (nitric acid) = CC(=O)Nc1cc2ccc(OC(C)=O)c([N+](=O)[O-])c2o1 + O (water)", "type": "nitration of the aromatic ring with nitric acid", "reaction_enthalpy_kcal_per_mol": -23.5}